Bond strengths of CC(=O)CC(N)CS (computed, isolated molecules, 298.15 K, from a machine-learned potential, ±0.5 kcal/mol)

bond: radicals formed, bond dissociation enthalpy (kcal/mol)
C-S: [CH2]C(N)CC(C)=O + [SH] (sulfanyl radical), 75.7
C-C: [CH2]C(C)=O + N[CH]CS, 77.0
C-C: CC(=O)C[CH]N + [CH2]S, 77.2
C-C: C[C]=O (acetyl radical) + [CH2]C(N)CS, 84.8
C-C: [CH3] (methyl radical) + NC(CS)C[C]=O, 85.1
S-H: CC(=O)CC(N)C[S] + [H] (hydrogen atom), 86.8
C-N: CC(=O)C[CH]CS + [NH2] (amino radical), 87.2
C-H: CC(=O)C[C](N)CS + [H] (hydrogen atom), 90.7
C-H: CC(=O)CC(N)[CH]S + [H] (hydrogen atom), 92.9
C-H: CC(=O)[CH]C(N)CS + [H] (hydrogen atom), 93.1
C-H: [CH2]C(=O)CC(N)CS + [H] (hydrogen atom), 96.4
N-H: CC(=O)CC([NH])CS + [H] (hydrogen atom), 101.1